Reaction energies (computed, gas phase, 298.15 K, ±0.7 kcal/mol):

reaction	type	heat of reaction (kcal/mol)	Gibbs energy of reaction (kcal/mol)
CCN1CCC(CO)CC1=O ⇌ C=C1CCN(CC)C(=O)C1 + water, O	loss of water	7.4	-3.6
CCN1CCC(Cl)CC1=O + chlorine, ClCl ⇌ CC(Cl)N1CCC(Cl)CC1=O + hydrogen chloride, Cl	chlorination of a saturated carbon	-31.5	-30.6
CCN1CCC(F)CC1=O + methane, C ⇌ ethane, CC + CN1CCC(F)CC1=O	exchange of groups with methane	4.4	3.3
CCN1CCC(O)CC1=O + chlorine, ClCl ⇌ CCN1CCC(O)(Cl)CC1=O + hydrogen chloride, Cl	chlorination of a saturated carbon	-34.9	-34.0